## Geometry of CN(C)CC=C=CC(C)(C)C, C10H19N, calculated (gas phase, Å, at the energy minimum)

30
CN(C)CC=C=CC(C)(C)C
C 1.750 0.271 -0.414
H -3.091 3.021 -0.706
H -1.789 3.930 0.069
H -1.593 -0.368 -0.129
H 3.809 -3.038 0.311
H 0.200 2.691 1.167
N 2.138 -2.142 -0.564
C 0.829 1.081 0.044
C -1.580 1.772 0.215
H 0.302 -1.630 -1.425
H 2.241 0.490 -1.356
C -0.098 1.876 0.513
H 2.749 -4.136 -0.579
C 2.199 -0.973 0.301
H 2.266 -3.553 1.026
C 0.765 -2.466 -0.906
C 2.770 -3.274 0.086
H 0.160 -2.695 -0.013
H 0.751 -3.335 -1.562
H -2.956 0.500 -0.849
C -1.887 0.549 -0.640
H -2.040 0.776 2.088
C -2.332 1.674 1.544
H -1.353 0.592 -1.590
H 3.239 -0.850 0.610
H -3.408 1.637 1.368
H -1.501 3.128 -1.477
H 1.595 -1.108 1.213
H -2.122 2.539 2.174
C -2.016 3.041 -0.521

Rotational constants (GHz): 2.343, 0.450, 0.426